Relaxed molecules: calculated positions (Å); atoms in no particular order

30
C15H13NO
N 5.356 -0.219 -2.203
C -0.749 0.027 4.442
C 4.223 0.014 -2.156
H 1.597 -2.635 1.739
H -1.713 1.828 -2.717
C -0.336 -1.488 2.042
C 0.079 0.844 -1.986
H -3.301 0.916 -1.237
O -1.788 0.185 1.142
H 0.315 0.709 0.146
H -0.879 0.615 5.338
C 2.167 0.359 -0.866
C -2.274 0.589 -1.145
C -1.364 1.127 -1.968
H -2.851 -1.137 -0.032
C -1.665 0.045 3.478
C 2.106 0.530 -3.279
C -1.593 -0.742 2.202
H 2.616 0.492 -4.229
C 0.692 -2.095 1.881
H -2.419 -1.466 2.188
C 0.809 0.635 -0.812
H 2.727 0.198 0.044
C -1.996 -0.457 -0.114
C 0.750 0.809 -3.214
H 0.144 -0.576 4.357
H -2.554 0.656 3.565
H 0.198 0.988 -4.127
H -1.117 -1.048 -0.382
C 2.818 0.300 -2.099

SMILES: C#C[C@@H](C=C)OC/C=C\c1ccc(C#N)cc1

---

18
C7H7F3S
C -0.409 -0.515 1.109
C 0.456 -1.419 0.651
H 1.551 0.245 -2.190
H 3.086 -0.240 0.647
F -2.836 0.925 1.308
H 1.176 -2.058 -1.248
F -2.621 0.099 -0.670
C 1.297 -1.214 -0.564
H -0.014 1.891 -1.381
C -0.645 0.806 0.439
H -0.976 -0.718 2.007
H -0.391 1.613 1.134
C 1.000 0.062 -1.278
F -2.365 2.214 -0.352
H 0.597 -2.350 1.184
C 0.140 0.974 -0.827
S 3.080 -1.319 -0.145
C -2.127 1.005 0.174

SMILES: FC(F)(F)[C@H]1C=C[C@H](S)C=C1